**Conformers, calculated (gas phase, atoms numbered as in the SMILES, hydrogens last, ±0.4 kJ/mol)**

C[S@](=O)[C@@H]1CN1c1ccc([N+](=O)[O-])cc1:

conformer	shape	relative energy (kJ/mol)
1	C1-S2-C4-C5 127°; C5-N6-C7-C8 128°; C9-C10-N11-O12 180°	0.0
2	C1-S2-C4-C5 -90°; C5-N6-C7-C8 49°; C9-C10-N11-O12 -1°	5.2
3	C1-S2-C4-C5 149°; C5-N6-C7-C8 29°; C9-C10-N11-O12 180°	13.8
4	C1-S2-C4-C5 126°; C5-N6-C7-C8 -163°; C9-C10-N11-O12 179°	14.3

OC[C@H]1CSc2nnc3ccccc3c2C1:

conformer	shape	relative energy (kJ/mol)
1	H17-O1-C2-C3 -88°; O1-C2-C3-C4 50°	0.0
2	H17-O1-C2-C3 171°; O1-C2-C3-C4 169°	1.6
3	H17-O1-C2-C3 179°; O1-C2-C3-C4 -60°	2.4
4	H17-O1-C2-C3 180°; O1-C2-C3-C4 62°	2.6
5	H17-O1-C2-C3 68°; O1-C2-C3-C4 60°	2.6

O=[N+]([O-])c1ccc(/N=C/C=C/CF)cc1:

conformer	shape	relative energy (kJ/mol)
1	O1-N2-C4-C5 0°; C6-C7-N8-C9 -91°; N8-C9-C10-C11 180°; C10-C11-C12-F13 0°	0.0
2	O1-N2-C4-C5 180°; C6-C7-N8-C9 -92°; N8-C9-C10-C11 1°; C10-C11-C12-F13 -1°	8.1
3	O1-N2-C4-C5 -1°; C6-C7-N8-C9 136°; N8-C9-C10-C11 4°; C10-C11-C12-F13 -125°	8.2

O=[N+]([O-])c1ccc(/N=C/C=C\CF)cc1:

conformer	shape	relative energy (kJ/mol)
1	O1-N2-C4-C5 0°; C6-C7-N8-C9 45°; N8-C9-C10-C11 179°; C10-C11-C12-F13 0°	0.0
2	O1-N2-C4-C5 179°; C6-C7-N8-C9 -136°; N8-C9-C10-C11 3°; C10-C11-C12-F13 178°	0.2
3	O1-N2-C4-C5 0°; C6-C7-N8-C9 136°; N8-C9-C10-C11 -8°; C10-C11-C12-F13 -172°	0.3
4	O1-N2-C4-C5 179°; C6-C7-N8-C9 135°; N8-C9-C10-C11 177°; C10-C11-C12-F13 131°	1.5

O=[N+]([O-])c1ccc(/N=C\C=C/CF)cc1:

conformer	shape	relative energy (kJ/mol)
1	O1-N2-C4-C5 0°; C6-C7-N8-C9 87°; N8-C9-C10-C11 179°; C10-C11-C12-F13 0°	0.0
2	O1-N2-C4-C5 179°; C6-C7-N8-C9 91°; N8-C9-C10-C11 -179°; C10-C11-C12-F13 132°	0.6
3	O1-N2-C4-C5 178°; C6-C7-N8-C9 -55°; N8-C9-C10-C11 -51°; C10-C11-C12-F13 -142°	8.6

O=[N+]([O-])c1ccc(/N=C\C=C\CF)cc1:

conformer	shape	relative energy (kJ/mol)
1	O1-N2-C4-C5 0°; C6-C7-N8-C9 -92°; N8-C9-C10-C11 -180°; C10-C11-C12-F13 0°	0.0
2	O1-N2-C4-C5 1°; C6-C7-N8-C9 -73°; N8-C9-C10-C11 179°; C10-C11-C12-F13 127°	2.6
3	O1-N2-C4-C5 179°; C6-C7-N8-C9 -90°; N8-C9-C10-C11 -180°; C10-C11-C12-F13 127°	2.7
4	O1-N2-C4-C5 1°; C6-C7-N8-C9 -102°; N8-C9-C10-C11 -180°; C10-C11-C12-F13 126°	2.7
5	O1-N2-C4-C5 2°; C6-C7-N8-C9 -74°; N8-C9-C10-C11 -26°; C10-C11-C12-F13 -1°	13.4